**Proton affinities (calculated, gas phase, 298.15 K, from a machine-learned potential, ±1.9 kJ/mol)**

C#CC(C)=S:

| ion formed | atom | proton affinity (kJ/mol) |
| --- | --- | --- |
| C#CC(C)=[SH+] | S | 828 |

3-fluoromethylpyridine (FCc1cccnc1):

| ion formed | atom | proton affinity (kJ/mol) |
| --- | --- | --- |
| FCc1ccc[nH+]c1 | N | 929 |

CN(C)COCC=O:

| ion formed | atom | proton affinity (kJ/mol) |
| --- | --- | --- |
| C[NH+](C)COCC=O | N | 974 |

OCC(O)(O)B(O)O:

| ion formed | atom | proton affinity (kJ/mol) |
| --- | --- | --- |
| OB(O)C(O)(O)C[OH2+] | O | 823 |
| OCC(O)(O)B(O)[OH2+] | O | 774 |